**Tautomers (computed, isolated molecules, 298.15 K, ±2 kJ/mol)**

{"tautomer_a": "NC(=O)c1ccc(Cl)nn1", "tautomer_b": "N=C(O)c1ccc(Cl)nn1", "delta_h_a_to_b_kj_per_mol": 50.0, "delta_g_a_to_b_kj_per_mol": 52.3, "b_at_equilibrium": "<1"}
{"tautomer_a": "CC(=O)CCC(=O)OC(C)CCO", "tautomer_b": "CC(=O)CC=C(O)OC(C)CCO", "delta_h_a_to_b_kj_per_mol": 107.3, "delta_g_a_to_b_kj_per_mol": 108.9, "b_at_equilibrium": "<1"}
{"tautomer_a": "CC(=O)CCC(=O)OC(C)CCO", "tautomer_b": "C=C(O)CCC(=O)OC(C)CCO", "delta_h_a_to_b_kj_per_mol": 60.8, "delta_g_a_to_b_kj_per_mol": 62.9, "b_at_equilibrium": "<1"}
{"tautomer_a": "CC(=O)CCC(=O)OC(C)CCO", "tautomer_b": "C=C(O)CC=C(O)OC(C)CCO", "delta_h_a_to_b_kj_per_mol": 168.2, "delta_g_a_to_b_kj_per_mol": 169.9, "b_at_equilibrium": "<1"}
{"tautomer_a": "CC(=O)CCC(=O)OC(C)CCO", "tautomer_b": "CC(O)=CCC(=O)OC(C)CCO", "delta_h_a_to_b_kj_per_mol": 48.4, "delta_g_a_to_b_kj_per_mol": 51.3, "b_at_equilibrium": "<1"}
{"tautomer_a": "CP(C)C1NC(=O)C1[N+](=O)[O-]", "tautomer_b": "CP(C)C1NC(O)=C1[N+](=O)[O-]", "delta_h_a_to_b_kj_per_mol": 81.5, "delta_g_a_to_b_kj_per_mol": 83.2, "b_at_equilibrium": "<1"}
{"tautomer_a": "CP(C)C1NC(=O)C1[N+](=O)[O-]", "tautomer_b": "CP(C)C1N=C(O)C1[N+](=O)[O-]", "delta_h_a_to_b_kj_per_mol": 59.9, "delta_g_a_to_b_kj_per_mol": 60.8, "b_at_equilibrium": "<1"}
{"tautomer_a": "CP(C)C1NC(=O)C1[N+](=O)[O-]", "tautomer_b": "CP(C)C1N=C(O)C1=[N+]([O-])O", "delta_h_a_to_b_kj_per_mol": 113.4, "delta_g_a_to_b_kj_per_mol": 113.4, "b_at_equilibrium": "<1"}
{"tautomer_a": "CP(C)C1NC(=O)C1[N+](=O)[O-]", "tautomer_b": "CP(C)C1NC(=O)C1=[N+]([O-])O", "delta_h_a_to_b_kj_per_mol": 53.2, "delta_g_a_to_b_kj_per_mol": 54.8, "b_at_equilibrium": "<1"}